Vibrations, calculated (gas phase, harmonic):

O=C[C@H](O)[C@@H](O)S, C3H6O3S

Harmonic vibrations (cm^-1): 75, 119, 212, 241, 278, 292, 340, 373, 431, 516, 665, 720, 754, 855, 939, 955, 1026, 1089, 1175, 1241, 1280, 1300, 1348, 1394, 1421, 1437, 1776, 2702, 2989, 3018, 3091, 3700, 3798
Zero-point energy: 59.4 kcal/mol
Entropy at 298.15 K (vibrations below 60 cm^-1 counted as 60): 367.8 J/(mol K)
Rotational constants (GHz): 4.551, 1.318, 1.199

O=C[C@H](O)[C@H](O)c1ccc(C(F)(F)F)cc1, C10H9F3O3

Harmonic vibrations (cm^-1): 6, 39, 46, 73, 119, 123, 158, 228, 240, 252, 281, 322, 360, 403, 410, 422, 436, 468, 513, 551, 585, 605, 641, 657, 676, 727, 753, 778, 824, 854, 862, 876, 967, 980, 1002, 1037, 1046, 1091, 1120, 1143, 1154, 1179, 1203, 1208, 1223, 1228, 1274, 1320, 1338, 1343, 1356, 1359, 1389, 1437, 1448, 1451, 1562, 1630, 1671, 1769, 2996, 3014, 3016, 3175, 3204, 3214, 3223, 3696, 3798
Zero-point energy: 113.7 kcal/mol
Entropy at 298.15 K (vibrations below 60 cm^-1 counted as 60): 505.3 J/(mol K)
Rotational constants (GHz): 1.320, 0.223, 0.220

O=C[C@H](O)[C@H](O)c1ccc(Cl)cc1, C9H9ClO3

Harmonic vibrations (cm^-1): 44, 45, 80, 122, 148, 191, 264, 286, 294, 314, 336, 410, 415, 443, 497, 515, 554, 638, 662, 698, 724, 743, 818, 844, 854, 864, 966, 968, 992, 1035, 1046, 1115, 1120, 1140, 1153, 1195, 1220, 1225, 1272, 1310, 1324, 1336, 1353, 1389, 1431, 1442, 1451, 1534, 1622, 1650, 1768, 2996, 3014, 3017, 3171, 3206, 3214, 3221, 3698, 3796
Zero-point energy: 104.6 kcal/mol
Entropy at 298.15 K (vibrations below 60 cm^-1 counted as 60): 458.1 J/(mol K)
Rotational constants (GHz): 1.756, 0.311, 0.307

O=C[C@H](O)[C@@H](O)c1ccc(Cl)cc1, C9H9ClO3

Harmonic vibrations (cm^-1): 40, 49, 72, 104, 158, 181, 267, 282, 319, 325, 358, 402, 416, 440, 485, 501, 513, 549, 641, 706, 730, 780, 831, 845, 855, 870, 967, 976, 989, 1035, 1078, 1107, 1120, 1130, 1161, 1194, 1227, 1234, 1265, 1300, 1314, 1338, 1376, 1392, 1421, 1434, 1452, 1533, 1623, 1649, 1764, 2996, 3009, 3024, 3174, 3200, 3214, 3216, 3711, 3788
Zero-point energy: 104.5 kcal/mol
Entropy at 298.15 K (vibrations below 60 cm^-1 counted as 60): 460.5 J/(mol K)
Rotational constants (GHz): 1.592, 0.327, 0.294

C#C[C@H](O)[C@H](O)CC, C6H10O2

Harmonic vibrations (cm^-1): 57, 118, 142, 197, 232, 246, 281, 347, 386, 458, 467, 504, 585, 654, 667, 676, 799, 833, 918, 992, 1046, 1072, 1103, 1133, 1158, 1255, 1280, 1286, 1347, 1368, 1392, 1420, 1432, 1439, 1497, 1510, 1518, 2164, 3038, 3041, 3073, 3088, 3093, 3116, 3126, 3460, 3774, 3792
Zero-point energy: 95.2 kcal/mol
Entropy at 298.15 K (vibrations below 60 cm^-1 counted as 60): 390.7 J/(mol K)
Rotational constants (GHz): 2.327, 1.647, 1.366

C#C[C@H](O)[C@@H](O)CC, C6H10O2

Harmonic vibrations (cm^-1): 85, 89, 133, 199, 214, 238, 270, 307, 376, 450, 470, 503, 556, 585, 652, 679, 787, 912, 933, 1006, 1040, 1089, 1105, 1135, 1177, 1247, 1278, 1289, 1330, 1352, 1393, 1417, 1422, 1450, 1487, 1506, 1518, 2173, 2970, 3040, 3044, 3077, 3090, 3116, 3138, 3461, 3796, 3827
Zero-point energy: 94.9 kcal/mol
Entropy at 298.15 K (vibrations below 60 cm^-1 counted as 60): 394.1 J/(mol K)
Rotational constants (GHz): 2.825, 1.476, 1.026